## Geometry and vibrations, calculated (gas phase, Å, at the energy minimum)

### O/N=C(/Cl)Cc1ccncc1, C7H7ClN2O

Harmonic vibrations (cm^-1): 13, 38, 83, 204, 229, 285, 344, 382, 387, 401, 480, 484, 504, 649, 678, 736, 774, 827, 862, 888, 934, 969, 981, 1005, 1008, 1094, 1102, 1124, 1220, 1234, 1245, 1273, 1332, 1373, 1391, 1447, 1480, 1532, 1614, 1647, 1687, 3077, 3136, 3173, 3175, 3193, 3196, 3837
Zero-point energy: 351.3 kJ/mol
Entropy at 298.15 K (vibrations below 60 cm^-1 counted as 60): 415.2 J/(mol K)
Rotational constants (GHz): 1.611, 0.637, 0.514

18
O/N=C(/Cl)Cc1ccncc1 C7H7ClN2O
H 0.7658 -1.1965 1.1567
C -0.6477 1.7040 0.1799
O 0.1722 -3.0156 -0.8362
N 0.5776 -2.1815 -1.8913
Cl 0.4310 0.0768 -3.0543
C 0.5196 -0.1439 1.1208
C 1.0982 0.7458 2.0152
H -1.4267 -1.4626 -0.3250
C -0.0133 -1.0562 -1.8340
H 0.6528 -3.8234 -1.0323
C -1.0182 -0.5878 -0.8263
H 1.7996 0.3895 2.7582
H -1.3332 2.1367 -0.5360
N 0.8469 2.0585 2.0289
C -0.3812 0.3412 0.1762
H -1.8201 -0.0749 -1.3546
H -0.2085 3.5772 1.1358
C -0.0149 2.5126 1.1183

### NC(=O)CCCCCCO, C7H15NO2

Harmonic vibrations (cm^-1): 46, 73, 89, 120, 161, 198, 224, 242, 245, 308, 347, 432, 440, 525, 541, 563, 599, 726, 745, 773, 833, 876, 893, 938, 954, 1014, 1032, 1071, 1094, 1111, 1120, 1128, 1172, 1196, 1241, 1256, 1300, 1339, 1342, 1349, 1369, 1390, 1404, 1417, 1424, 1440, 1480, 1490, 1495, 1503, 1508, 1514, 1633, 1745, 3017, 3024, 3027, 3034, 3036, 3054, 3070, 3074, 3080, 3084, 3094, 3121, 3605, 3739, 3746
Zero-point energy: 587.8 kJ/mol
Entropy at 298.15 K (vibrations below 60 cm^-1 counted as 60): 439.5 J/(mol K)
Rotational constants (GHz): 1.711, 0.967, 0.732

25
NC(=O)CCCCCCO C7H15NO2
N -0.7297 0.2012 -2.7023
H -0.0025 -0.0702 -3.3347
C 0.9333 1.5089 -1.5066
C 1.2319 0.1572 0.6586
C 1.8196 0.5452 -0.7017
H 2.0406 0.0132 1.3779
H -2.1055 -0.6900 2.9776
H 1.0751 -1.9622 0.4214
H 0.8743 2.4633 -0.9871
C -0.4840 1.0117 -1.6461
H 1.3719 1.6809 -2.4908
C 0.4001 -1.1228 0.6068
H -2.2731 0.1010 0.3242
O -2.5204 -0.5386 1.0023
H -1.2338 0.5967 2.1544
H 2.7849 1.0356 -0.5719
H 0.6260 0.9851 1.0319
O -1.3556 1.2989 -0.8379
H -0.2905 -1.0978 -0.2376
H 2.0084 -0.3587 -1.2871
H -0.7975 -2.4029 1.8489
C -0.4038 -1.3851 1.8744
H 0.2465 -1.3120 2.7520
C -1.5806 -0.4355 2.0564
H -1.6359 -0.2233 -2.7831

### CC(=O)Nc1nccc(CF)n1, C7H8FN3O

Harmonic vibrations (cm^-1): 38, 57, 83, 130, 175, 202, 216, 229, 292, 382, 443, 462, 557, 565, 613, 632, 702, 711, 810, 812, 842, 854, 990, 1009, 1019, 1042, 1044, 1066, 1103, 1125, 1231, 1266, 1295, 1324, 1347, 1369, 1411, 1420, 1460, 1482, 1498, 1503, 1546, 1628, 1636, 1766, 3070, 3072, 3125, 3150, 3179, 3182, 3246, 3604
Zero-point energy: 400.8 kJ/mol
Entropy at 298.15 K (vibrations below 60 cm^-1 counted as 60): 437.0 J/(mol K)
Rotational constants (GHz): 2.673, 0.453, 0.389

20
CC(=O)Nc1nccc(CF)n1 C7H8FN3O
N -0.1738 1.6393 -0.6900
C 0.1827 -2.1760 0.6066
H 0.5627 -1.2690 2.5191
C -0.0972 -1.8470 -0.7128
H 1.1431 2.5472 1.6070
C -0.2908 -2.8788 -1.7830
C -0.0396 0.3587 -0.1967
F -0.2157 -4.1508 -1.2554
N 0.2333 0.1667 1.0923
H 0.2116 4.0743 1.6020
C 0.3403 -1.1072 1.4724
H 0.4831 -2.7725 -2.5420
C -0.1003 2.8973 -0.0997
C 0.1931 3.0162 1.3648
H -0.3804 1.6773 -1.6763
N -0.2100 -0.5893 -1.1267
H -0.5648 2.5024 1.9506
H 0.2703 -3.2001 0.9284
H -1.2667 -2.7504 -2.2482
O -0.2809 3.8617 -0.8125

### C=CO[C@H](/C=C\c1ccc(OC)cc1)CCO, C14H18O3

Harmonic vibrations (cm^-1): 20, 37, 48, 70, 87, 107, 124, 144, 173, 193, 215, 228, 258, 263, 281, 321, 347, 371, 392, 425, 444, 501, 522, 528, 569, 618, 642, 651, 713, 724, 750, 772, 816, 834, 839, 847, 865, 912, 956, 964, 982, 994, 996, 1015, 1030, 1040, 1079, 1082, 1106, 1124, 1128, 1183, 1183, 1196, 1213, 1218, 1238, 1248, 1270, 1290, 1334, 1337, 1343, 1356, 1372, 1386, 1398, 1412, 1434, 1448, 1459, 1480, 1486, 1507, 1512, 1517, 1553, 1617, 1660, 1674, 1699, 3024, 3037, 3042, 3091, 3093, 3101, 3108, 3145, 3161, 3169, 3171, 3177, 3184, 3200, 3207, 3222, 3266, 3817
Zero-point energy: 773.9 kJ/mol
Entropy at 298.15 K (vibrations below 60 cm^-1 counted as 60): 554.9 J/(mol K)
Rotational constants (GHz): 0.757, 0.274, 0.254

35
C=CO[C@H](/C=C\c1ccc(OC)cc1)CCO C14H18O3
H -4.2875 -1.6512 -2.1583
C -1.1586 -2.8671 0.0175
H 3.3500 1.0132 1.3267
H -0.0051 -0.7201 3.4090
H -2.8765 -1.2549 -3.1724
C 2.5337 -0.3987 -0.0729
C -3.4293 -2.0634 -2.6915
H 0.8741 4.2704 -1.6786
H 3.5129 -0.6908 -0.4500
C 0.9933 3.4486 -0.9908
H 2.9613 1.6904 -0.2556
C 0.9051 0.8036 2.3228
H -1.6851 0.8870 0.7062
O -2.5944 -2.8040 -1.8208
C 1.1803 3.7392 0.2989
C 1.2733 1.4908 1.0460
H 1.2243 4.7613 0.6476
H 0.7853 -0.7739 -0.8509
C 2.6179 1.0003 0.5156
H -3.7727 -2.7648 -3.4438
H -2.8502 -0.1687 -1.1665
H 0.1535 -2.8430 1.6999
C -1.5220 -0.1645 0.5106
O 1.3337 2.8890 1.3427
H 0.5107 1.3278 0.2871
H 0.9717 2.4451 -1.3870
C -2.0035 -2.1215 -0.8085
C -0.6561 -0.8860 1.3283
C -0.5036 -2.2555 1.0717
C -2.1919 -0.7656 -0.5549
H -1.0286 -3.9196 -0.1890
C 0.0924 -0.2528 2.4353
H 2.2444 -1.1209 0.6939
O 1.6322 -0.4545 -1.1727
H 1.4151 1.1748 3.2043

### NN[C@H]1N[C@H](CC(=O)c2ccncn2)C[C@@H]1C(=O)O, C11H15N5O3

Harmonic vibrations (cm^-1): 14, 31, 38, 60, 80, 99, 113, 148, 166, 184, 223, 239, 284, 319, 345, 357, 369, 407, 413, 457, 476, 498, 557, 582, 614, 640, 647, 679, 712, 736, 776, 791, 815, 844, 872, 880, 902, 914, 945, 961, 988, 994, 1008, 1023, 1026, 1055, 1073, 1084, 1099, 1128, 1132, 1158, 1172, 1180, 1189, 1214, 1228, 1248, 1272, 1281, 1304, 1319, 1330, 1345, 1350, 1370, 1386, 1399, 1406, 1423, 1464, 1468, 1469, 1500, 1504, 1519, 1601, 1622, 1676, 1747, 1835, 3004, 3028, 3032, 3060, 3068, 3134, 3138, 3187, 3198, 3229, 3409, 3437, 3534, 3537, 3570
Zero-point energy: 725.7 kJ/mol
Entropy at 298.15 K (vibrations below 60 cm^-1 counted as 60): 555.1 J/(mol K)
Rotational constants (GHz): 0.828, 0.169, 0.161

34
NN[C@H]1N[C@H](CC(=O)c2ccncn2)C[C@@H]1C(=O)O C11H15N5O3
N -1.0336 1.3242 -3.1004
C 1.0596 0.7086 1.9387
C -0.0452 0.9873 2.9226
O 0.6533 -3.5477 -3.1330
H 2.1245 -0.8157 0.9467
C -1.1959 2.4154 4.4057
N -0.9037 -0.0013 3.1874
N 0.2332 0.7177 -3.3401
C 0.1803 -0.6320 0.0399
H -1.0736 -1.2384 -2.2994
H 0.2861 -0.8512 -4.4102
H -1.7533 0.6957 -3.4286
H 1.3124 0.9975 -0.5914
H 1.7906 -0.2787 -2.4664
C 0.7318 -0.1095 -2.2386
N 0.5254 0.4479 -0.9103
N -2.0650 1.4420 4.6894
O 0.4233 -1.8182 -4.5119
C 1.0976 -0.6341 1.2635
H -2.5693 -0.5103 4.2824
H -0.8464 -0.4865 0.3852
O 1.8577 1.5848 1.6712
C -0.0053 -1.4481 -2.1813
C 0.2705 -1.9292 -0.7701
H 0.7679 -1.4148 1.9459
C -0.1495 2.2390 3.5135
H 0.8835 1.4707 -3.5186
C -1.8699 0.2841 4.0604
H -1.3486 3.3596 4.9112
H -0.4256 -2.6904 -0.4282
H 1.2780 -2.3465 -0.7193
H 0.5571 3.0193 3.2773
C 0.3950 -2.3870 -3.2969
H -1.1427 1.4459 -2.0962

### NN[C@H]1N[C@@H](CC(=O)c2ccncn2)C[C@@H]1C(=O)O, C11H15N5O3

Harmonic vibrations (cm^-1): 20, 29, 34, 54, 62, 82, 107, 150, 155, 179, 205, 245, 254, 288, 318, 338, 363, 411, 424, 438, 456, 491, 575, 579, 603, 608, 665, 678, 702, 718, 743, 781, 811, 820, 855, 861, 890, 914, 940, 962, 987, 994, 1008, 1016, 1025, 1035, 1037, 1074, 1083, 1095, 1130, 1150, 1176, 1179, 1185, 1203, 1212, 1229, 1257, 1274, 1285, 1314, 1320, 1322, 1329, 1363, 1383, 1400, 1417, 1421, 1424, 1433, 1446, 1482, 1500, 1506, 1602, 1623, 1645, 1753, 1806, 3011, 3038, 3043, 3074, 3084, 3123, 3136, 3184, 3196, 3229, 3444, 3462, 3561, 3595, 3770
Zero-point energy: 723.0 kJ/mol
Entropy at 298.15 K (vibrations below 60 cm^-1 counted as 60): 564.4 J/(mol K)
Rotational constants (GHz): 0.894, 0.156, 0.149

34
NN[C@H]1N[C@@H](CC(=O)c2ccncn2)C[C@@H]1C(=O)O C11H15N5O3
H -0.9203 -1.9956 -3.1074
N 0.2874 1.3812 5.7394
H -2.0817 1.2439 -3.0628
C 0.7994 2.3800 5.0154
H 0.1655 1.4307 -1.2228
H -3.6710 -0.4852 -2.6042
C -0.5176 0.0681 -2.6284
H -2.8506 0.0941 -1.2955
O 2.2376 -1.8365 -2.9123
H -0.8036 -0.4942 1.1858
C -0.0543 0.2869 5.0604
C 1.1479 -1.6342 -3.3848
C 0.7299 0.9143 1.5574
C 0.5063 -0.4701 -0.5248
C 0.5766 1.1004 3.0460
C 0.2617 -0.3856 0.9658
H -0.4693 -0.5287 5.6366
N -2.7662 -0.4287 -2.1612
H 0.0852 0.6262 -3.3495
H 1.3833 3.0921 3.0505
H -0.9416 -2.0456 -0.7340
H 1.0795 3.2731 5.5583
H 1.5783 -0.3520 -0.7174
H 1.8149 -1.6541 -5.1263
O 1.2196 1.8086 0.8985
C 0.0325 -1.7785 -1.1417
H 0.7590 -1.1996 1.4988
N -1.8899 0.2463 -3.0655
C -0.1307 -1.4327 -2.6168
O 0.9483 -1.5407 -4.7163
C 0.9692 2.2909 3.6427
N 0.0606 0.0882 3.7476
N -0.2838 0.5267 -1.2543
H 0.7378 -2.5896 -0.9772